Electron affinities of radicals (calculated, gas phase, 298.15 K, machine-learned potential, ±0.02 eV)

radical                   anion                      electron affinity (eV)
[NH]CCC(=O)c1cccc(Br)c1   [NH-]CCC(=O)c1cccc(Br)c1   1.427
[CH2]C(=O)Nc1ccccc1CO     [CH2-]C(=O)Nc1ccccc1CO     2.248
[CH2]C(=O)c1cc(CC)n[nH]1  [CH2-]C(=O)c1cc(CC)n[nH]1  2.350
NC[CH]C(=O)c1cccc(Br)c1   NC[CH-]C(=O)c1cccc(Br)c1   2.418
N#CC=CC[O]                N#CC=CC[O-]                2.688
CC(=O)[N]c1ccccc1CO       CC(=O)[N-]c1ccccc1CO       3.033